# Spring of single atoms of Be, Be25, calculated

Start (Å):
Be 2.27 0.03 0.04
Be 1.88 1.41 0.35
Be 0.58 2.11 0.59
Be -0.84 2.18 0.91
Be -1.87 1.26 1.14
Be -2.29 -0.19 1.51
Be -1.70 -1.54 1.79
Be -0.47 -2.15 2.21
Be 1.04 -2.07 2.47
Be 2.00 -0.96 2.80
Be 2.16 0.36 3.09
Be 1.55 1.71 3.23
Be 0.14 2.23 3.77
Be -1.21 1.94 3.95
Be -2.19 0.84 4.25
Be -2.23 -0.53 4.50
Be -1.44 -1.71 4.89
Be -0.02 -2.24 5.15
Be 1.40 -1.83 5.47
Be 2.15 -0.62 5.81
Be 2.06 0.81 6.11
Be 1.31 1.93 6.32
Be -0.06 2.33 6.62
Be -1.51 1.75 6.92
Be -2.27 0.51 7.32

Relaxed: Be25
Energy released: 8047 kJ/mol, ±2%

Relaxed positions (Å):
Be (1.12, 0.12, 3.83); Be (2.30, 0.49, 2.15); Be (0.33, 1.53, 2.53); Be (-1.41, 2.71, 2.52); Be (-1.52, 0.71, 1.80); Be (-3.06, 0.04, 2.98); Be (-1.71, -1.42, 2.22); Be (0.39, -0.54, 1.88); Be (0.14, -2.38, 2.72); Be (2.15, -1.51, 2.95); Be (3.26, 0.29, 3.87); Be (2.23, 2.13, 3.46); Be (0.53, 3.56, 3.08); Be (-2.19, 1.58, 4.03); Be (-2.27, -0.40, 4.94); Be (-3.12, -1.81, 3.70); Be (-1.18, -2.18, 4.33); Be (0.06, -0.83, 5.39); Be (0.99, -2.40, 4.50); Be (2.31, -0.97, 5.15); Be (2.03, 1.14, 5.38); Be (1.10, 3.03, 4.93); Be (-0.96, 3.32, 4.41); Be (-0.23, 1.39, 4.86); Be (-0.84, -0.08, 3.60)